**Electron affinities of radicals, computed (gas phase, 298.15 K, machine-learned potential, ±2 kJ/mol)**

radical: anion, electron affinity (kJ/mol)
[NH]c1nc(Cl)c(O)nc1OC(F)(F)F: [NH-]c1nc(Cl)c(O)nc1OC(F)(F)F, 257
Nc1nc(Cl)c([O])nc1OC(F)(F)F: Nc1nc(Cl)c([O-])nc1OC(F)(F)F, 280
[CH2]C(=O)OC(F)COc1ccccc1: [CH2-]C(=O)OC(F)COc1ccccc1, 223
CON1CC([N]C(C)=O)CC1=O: CON1CC([N-]C(C)=O)CC1=O, 310
[CH2]C(=O)NC1CC(=O)N(OC)C1: [CH2-]C(=O)NC1CC(=O)N(OC)C1, 189
CON1CC(NC(C)=O)[CH]C1=O: CON1CC(NC(C)=O)[CH-]C1=O, 228
[CH2]S(=O)(=O)CNCCc1ccccc1: [CH2-]S(=O)(=O)CNCCc1ccccc1, 236
CS(=O)(=O)[CH]NCCc1ccccc1: CS(=O)(=O)[CH-]NCCc1ccccc1, 138
[NH]N=Cc1ccc(N)cc1: [NH-]N=Cc1ccc(N)cc1, 142
[NH]c1ccc(C=NN)cc1: [NH-]c1ccc(C=NN)cc1, 184
[CH2]C(=O)c1ccccc1CC: [CH2-]C(=O)c1ccccc1CC, 205
[CH2]C(=O)CCS(N)(=O)=O: [CH2-]C(=O)CCS(N)(=O)=O, 272
CC(=O)[CH]CS(N)(=O)=O: CC(=O)[CH-]CS(N)(=O)=O, 272
CC(=O)C[CH]S(N)(=O)=O: CC(=O)C[CH-]S(N)(=O)=O, 213
CC(=O)CCS([NH])(=O)=O: CC(=O)CCS([NH-])(=O)=O, 330
C[N]C(=O)C(CCl)S(C)(=O)=O: C[N-]C(=O)C(CCl)S(C)(=O)=O, 332
[CH2]S(=O)(=O)C(CCl)C(=O)NC: [CH2-]S(=O)(=O)C(CCl)C(=O)NC, 278
CN(C)c1nc(C([NH])=O)c[nH]1: CN(C)c1nc(C([NH-])=O)c[nH]1, 251
CN(C)C1=NC(C(N)=O)=C[N]1: CN(C)c1nc(C(N)=O)c[n-]1, 227
CS(=O)[CH]S(=O)(=O)O: CS(=O)[CH-]S(=O)(=O)O, 324
CS(=O)CS([O])(=O)=O: CS(=O)CS(=O)(=O)[O-], 497
[CH2]C(=O)NC1CCC(=O)C(NC(C)=O)C1: [CH2-]C(=O)NC1CCC(=O)C(NC(C)=O)C1, 177
CC(=O)[N]C1CCC(=O)C(NC(C)=O)C1: CC(=O)[N-]C1CCC(=O)C(NC(C)=O)C1, 301
CC(=O)NC1C[CH]C(=O)C(NC(C)=O)C1: CC(=O)NC1C[CH-]C(=O)C(NC(C)=O)C1, 228
CC(=O)N[C]1CC(NC(C)=O)CCC1=O: CC(=O)N[C-]1CC(NC(C)=O)CCC1=O, 185
CC(=O)[N]C1CC(NC(C)=O)CCC1=O: CC(=O)[N-]C1CC(NC(C)=O)CCC1=O, 311
[CH2]C(=O)NC1CC(NC(C)=O)CCC1=O: [CH2-]C(=O)NC1CC(NC(C)=O)CCC1=O, 202